Computed reaction enthalpies from bond strengths (isolated molecules, 298.15 K, bond dissociation enthalpies in kcal/mol, machine-learned potential, ±0.6 kcal/mol):

CS(=O)(=O)CCCc1ccccc1 + Br (hydrogen bromide) -> BrCc1ccccc1 + CCS(C)(=O)=O: ΔH 5.4 kcal/mol
  broken: C-C in CS(=O)(=O)CCCc1ccccc1 77.7, Br-H in Br (hydrogen bromide) 87.2
  formed: C-Br in BrCc1ccccc1 58.5, C-H in CCS(C)(=O)=O 101.0